**Heats of reaction, computed (gas phase, 298.15 K, from a machine-learned potential, ±0.03 eV)**

reaction: reaction enthalpy (eV); ΔG (eV)
- OC(O)C1CCCC(S)O1 -> O=CC1CCCC(S)O1 + O: 0.384; -0.130
- O=CC1CCC(Cl)C(S)O1 + Cl -> O=CC1CCCC(S)O1 + ClCl: 1.266; 1.240
- C=O + CC1CCCC(c2ccccc2)O1 -> O=CC1CCCC(c2ccccc2)O1 + C: -0.335; -0.300
- O=CC1OC(c2ccccc2)CCC1Cl + Cl -> O=CC1CCCC(c2ccccc2)O1 + ClCl: 1.119; 1.045
- O=CC1CCCC(Cl)O1 + Cl -> O=CC1CCCCO1 + ClCl: 1.462; 1.430
- O=C(O)C1CCCCO1 + O -> O=CC1CCCCO1 + OO: 3.824; 3.742